Torsional energies, computed (isolated molecules, the rest relaxed at each angle, atoms numbered as in the SMILES, hydrogens last, from a machine-learned potential, ±0.1 kcal/mol)

CS(=O)(=O)/C=C/O

C1-S2-C5-C6 angle (degrees)  energy (kcal/mol)
0                            5.1
15                           5.2
30                           5.2
45                           4.8
60                           3.6
75                           2.1
90                           0.7
105                          0.0
120                          0.0
135                          0.8
150                          2.3
165                          4.1
180                          5.1
195                          4.1
210                          2.3
225                          0.8
240                          0.0
255                          0.0
270                          0.7
285                          2.1
300                          3.6
315                          4.8
330                          5.2
345                          5.2

COC(=O)CC#N

C1-O2-C3-O4 angle (degrees)  energy (kcal/mol)
0                            0.0
15                           0.7
30                           2.8
45                           5.8
60                           9.0
75                           11.6
90                           13.1
105                          13.5
120                          12.9
135                          11.4
150                          9.9
165                          9.0
180                          8.7
195                          9.0
210                          9.9
225                          11.4
240                          12.9
255                          13.5
270                          13.1
285                          11.6
300                          9.0
315                          5.8
330                          2.8
345                          0.7

F[C@@H](Cl)c1cccs1

F1-C2-C4-C5 angle (degrees)  energy (kcal/mol)
0                            0.6
15                           0.6
30                           0.7
45                           1.0
60                           1.1
75                           0.8
90                           0.3
105                          0.1
120                          0.0
135                          0.1
150                          0.4
165                          0.7
180                          1.0
195                          0.8
210                          0.6
225                          0.6
240                          0.7
255                          0.7
270                          0.7
285                          0.7
300                          0.8
315                          0.8
330                          0.7
345                          0.6

CP(C)C1=C[C@@H]([S@@](C)=O)C1

C1-P2-C4-C5 angle (degrees)  energy (kcal/mol)
0                            0.5
15                           0.1
30                           0.3
45                           0.9
60                           1.6
75                           1.9
90                           1.5
105                          1.0
120                          0.8
135                          0.7
150                          0.9
165                          1.2
180                          1.7
195                          1.5
210                          0.8
225                          0.2
240                          0.0
255                          0.3
270                          1.0
285                          1.9
300                          2.6
315                          2.7
330                          2.2
345                          1.3